Isomers (computed, isolated molecules, 298.15 K)

C18H25NS (±0.9 kcal/mol):

isomer: ΔH relative to the lowest isomer listed (kcal/mol)
c1cnc2c(c1)CC[C@@H](C[C@@H]1CC[C@@H]3SCCC[C@@H]13)C2: 0.0
c1ccc(C[C@@]23CCCC[C@@]24CCC[C@@H]4NCS3)cc1: 9.8

C11H13N (±0.2 kcal/mol):

c1cc2c(cn1)[C@@H]1CCCC[C@H]21: 0.0
c1cc2c(cn1)[C@@H]1CCCC[C@@H]21: 13.3

C11H21NO2 (±0.6 kcal/mol):

CC(=O)O[C@@H]1CCC[C@@H](C(C)(C)C)N1: 0.0
CC(=O)N[C@@H]1CCC[C@H](C(C)(C)C)O1: 2.5
CC(=O)C[C@@H](CCNC(C)=O)C(C)C: 3.8
COC(=O)N1CCC(C(C)(C)C)CC1: 4.7
COC(=O)[C@@H]1CCC[C@H](C(C)(C)C)N1: 10.9
CC(=O)OC1CCN(C(C)(C)C)CC1: 12.0
COC(=O)C1CCN(C(C)(C)C)CC1: 17.4
CC(=O)ON1CCC(C(C)(C)C)CC1: 39.6

C10H12O2S (±0.2 kcal/mol):

C#CC[C@@H](C=C)S/C=C\CC(=O)O: 0.0
C#CC[C@@H](C=C)S/C=C/CC(=O)O: 1.0

C5H5NO2 (±0.4 kcal/mol):

CC(=O)O/C=C\C#N: 0.0
C=C[C@@H](C=O)N=C=O: 11.1
N#C[C@@H](C=O)/C=C\O: 17.6
CC(=O)c1ccno1: 22.9
c1[nH]cc2c1OCO2: 30.1
C#CCC(O)(O)C#N: 36.6
C#C[C@@H]1N[C@H]1C(=O)O: 41.2
c1cc([C@@H]2CO2)no1: 52.2

C8H11F2N3O2 (±0.7 kcal/mol):

COC(=O)n1nc(C(F)F)nc1C(C)C: 0.0
FC(F)[C@@]1(Oc2cnon2)CCCNC1: 65.8

C14H13N (±0.2 kcal/mol):

N#CC/C=C/C=C/C=C/c1ccccc1: 0.0
N#CC/C=C/C=C\C=C\c1ccccc1: 2.3
N#CC/C=C/C=C/C=C\c1ccccc1: 2.4
N#CC/C=C/C=C\C=C/c1ccccc1: 3.9

C8H11F3O2S (±0.2 kcal/mol):

FC(F)(F)O[C@@H]1CS[C@H]2CCO[C@H]2C1: 0.0
FC(F)(F)O[C@@H]1CS[C@H]2CCO[C@@H]2C1: 1.3
FC(F)(F)O[C@@H]1CS[C@@H]2CCO[C@@H]2C1: 1.5
FC(F)(F)O[C@@H]1CS[C@@H]2CCO[C@H]2C1: 2.5